# Calculated tautomers (gas phase, 298.15 K, from a machine-learned potential, ±0.02 eV)

| tautomer A | tautomer B | ΔH (A to B) (eV) | ΔG (A to B) (eV) | B at equilibrium (%) |
| --- | --- | --- | --- | --- |
| C#CCC=NCOC(C)=O | C#CCC=NCOC(=C)O | 1.075 | 1.125 | <1 |
| CNC(=O)Cc1ccc(N)cc1 | CN=C(O)Cc1ccc(N)cc1 | 0.643 | 0.666 | <1 |
| CNC(=O)Cc1ccc(N)cc1 | CNC(O)=Cc1ccc(N)cc1 | 0.947 | 0.988 | <1 |